Reaction enthalpies from bond strengths, computed (gas phase, 298.15 K, bond dissociation enthalpies in kcal/mol, machine-learned potential, ±0.5 kcal/mol)

CC(CCC(N)=O)OS(C)(=O)=O + O (water) -> NC(=O)O + CCC(C)OS(C)(=O)=O
Broken: C-C in CC(CCC(N)=O)OS(C)(=O)=O 91.3, O-H in O (water) 118.6
Formed: C-O in NC(=O)O 109.2, C-H in CCC(C)OS(C)(=O)=O 101.7
ΔH = 209.9 - 210.9 = -1.0 kcal/mol

CC(CCC1CC1)C(=O)O + Br (hydrogen bromide) -> CC(Br)CCC1CC1 + O=CO (formic acid)
Broken: C-C in CC(CCC1CC1)C(=O)O 91.6, Br-H in Br (hydrogen bromide) 87.2
Formed: C-Br in CC(Br)CCC1CC1 71.7, C-H in O=CO (formic acid) 98.4
ΔH = 178.8 - 170.1 = 8.7 kcal/mol

CC(CCC1CC1)C(N)=O + N (ammonia) -> NC1CC1 (aminocyclopropane) + CCC(C)C(N)=O
Broken: C-C in CC(CCC1CC1)C(N)=O 98.8, N-H in N (ammonia) 107.2
Formed: C-N in NC1CC1 (aminocyclopropane) 95.6, C-H in CCC(C)C(N)=O 101.8
ΔH = 206.0 - 197.4 = 8.6 kcal/mol